Proton affinities (calculated, gas phase, 298.15 K, from a machine-learned potential, ±0.02 eV)

**NCc1ccc2ccc(F)cc2n1**

ion formed	atom	proton affinity (eV)
NCc1ccc2ccc(F)cc2[nH+]1	N	10.210
[NH3+]Cc1ccc2ccc(F)cc2n1	N	9.888

**N#CCC(=O)c1cccc(O)c1**

ion formed	atom	proton affinity (eV)
N#CCC(=[OH+])c1cccc(O)c1	O	8.549
[NH+]#CCC(=O)c1cccc(O)c1	N	8.351
N#CCC(=O)c1cccc([OH2+])c1	O	7.443

**N#Cc1ccc(Br)[nH]1**

ion formed	atom	proton affinity (eV)
[NH+]#Cc1ccc(Br)[nH]1	N	8.437

**COCCC(C(=O)O)c1ccc(C(F)(F)F)cc1**

ion formed	atom	proton affinity (eV)
C[OH+]CCC(C(=O)O)c1ccc(C(F)(F)F)cc1	O	9.112